Acidities (computed, isolated molecules, 298.15 K, ±3 kJ/mol):

CC(C)(C)c1coc(C(=O)NC2(C=NO)CC2)c1

ion formed	atom	deprotonation enthalpy (kJ/mol)
CC(C)(C)c1coc(C(=O)[N-]C2(C=NO)CC2)c1	N	1462

CC(C)(C)c1cocc1CCO

ion formed	atom	deprotonation enthalpy (kJ/mol)
CC(C)(C)c1cocc1CC[O-]	O	1545

CC(C)(C)c1n[nH]c2c(NC(=O)n3nnnc3N)nccc12

ion formed	atom	deprotonation enthalpy (kJ/mol)
CC(C)(C)c1n[nH]c2c([N-]C(=O)n3nnnc3N)nccc12	N	1345
CC(C)(C)c1n[nH]c2c(NC(=O)n3nnnc3[NH-])nccc12	N	1375
CC(C)(C)c1n[n-]c2c(NC(=O)n3nnnc3N)nccc12	N	1400

CC(C)(C)c1nc(C(=O)Nc2cnncn2)c(N)s1

ion formed	atom	deprotonation enthalpy (kJ/mol)
CC(C)(C)c1nc(C(=O)Nc2cnncn2)c([NH-])s1	N	1394
CC(C)(C)c1nc(C(=O)[N-]c2cnncn2)c(N)s1	N	1422

CC(C)(C)c1nc(C=NO)nnc1C(F)(F)F

ion formed	atom	deprotonation enthalpy (kJ/mol)
CC(C)(C)c1nc(C=N[O-])nnc1C(F)(F)F	O	1402